**Calculated reaction enthalpies from bond strengths (isolated molecules, 298.15 K, bond dissociation enthalpies in kJ/mol, from a machine-learned potential, ±2 kJ/mol)**

C=C(C)CCOC(C)=O + F (hydrogen fluoride) -> C=C(C)F + CCOC(C)=O (ethyl acetate): ΔH 35.7 kJ/mol
  broken: C-C in C=C(C)CCOC(C)=O 418.0, F-H in F (hydrogen fluoride) 570.3
  formed: C-F in C=C(C)F 522.1, C-H in CCOC(C)=O (ethyl acetate) 430.5

CC(=O)OCCBr + S (hydrogen sulfide) -> O=C(CS)OCCBr + [H][H] (hydrogen): ΔH 68.8 kJ/mol
  broken: C-H in CC(=O)OCCBr 412.3, S-H in S (hydrogen sulfide) 380.5
  formed: C-S in O=C(CS)OCCBr 288.6, H-H in [H][H] (hydrogen) 435.4

CC(=O)OCC[SiH3] + N (ammonia) -> CC(=O)OC(N)C[SiH3] + [H][H] (hydrogen): ΔH 38.9 kJ/mol
  broken: C-H in CC(=O)OCC[SiH3] 404.6, N-H in N (ammonia) 448.6
  formed: C-N in CC(=O)OC(N)C[SiH3] 378.9, H-H in [H][H] (hydrogen) 435.4

CC(=O)OCB(O)O + Br (hydrogen bromide) -> O=C(CBr)OCB(O)O + [H][H] (hydrogen): ΔH 75.9 kJ/mol
  broken: C-H in CC(=O)OCB(O)O 411.2, Br-H in Br (hydrogen bromide) 364.7
  formed: C-Br in O=C(CBr)OCB(O)O 264.6, H-H in [H][H] (hydrogen) 435.4